Electron affinities of radicals, calculated (gas phase, 298.15 K, from a machine-learned potential, ±0.02 eV):

radical: anion | electron affinity (eV)
CC(O)(C#N)c1ccc([NH])cc1: CC(O)(C#N)c1ccc([NH-])cc1 | 2.176
CC([O])(C#N)c1ccc(N)cc1: CC([O-])(C#N)c1ccc(N)cc1 | 2.961
O=C(O)[CH]C(=S)COc1ccccc1: O=C(O)[CH-]C(=S)COc1ccccc1 | 3.178
[O]C(=O)CC(=S)COc1ccccc1: O=C([O-])CC(=S)COc1ccccc1 | 4.160